Geometry, computed (gas phase, Å, at the energy minimum)

24
C9H10ClN3O
C -0.481 1.472 2.092
H -1.532 2.002 0.339
C 0.239 -1.995 -3.201
Cl 2.005 -1.860 0.070
C 0.249 0.581 3.912
N 0.644 0.966 2.668
N -1.487 1.406 2.922
H 1.534 0.829 2.221
C 1.013 -0.884 -1.023
C 0.527 -2.318 -4.327
C -0.090 -1.571 -1.856
H -0.483 -0.467 0.476
H 0.904 0.121 4.630
C -0.053 0.007 -0.411
H -0.523 -2.390 -1.283
H -0.155 3.055 0.697
H -1.995 -0.389 -1.519
H -0.712 0.448 -2.443
C -0.925 -0.272 -1.655
C -0.505 2.025 0.707
O 0.382 1.309 -0.138
H 0.778 -2.610 -5.316
H 1.679 -0.306 -1.659
N -1.016 0.842 4.096
SMILES: C#C[C@@H]1C[C@H](OCc2nnc[nH]2)[C@H]1Cl

38
C13H19N4OP
H -1.671 -1.100 -3.747
H -3.081 -1.519 -0.902
H -3.140 -2.799 -2.127
C 1.688 -0.641 1.783
H 0.849 0.093 -1.308
O 2.765 0.741 0.123
P -0.844 -2.148 -1.732
H -1.666 0.075 -2.414
H 0.553 -2.915 0.715
H -0.158 -0.356 -3.247
C 0.767 -2.951 4.264
H 0.922 -3.597 5.092
H -2.662 -3.195 -0.483
N -0.275 4.676 -0.244
H -0.354 -0.579 2.443
H -1.082 -0.441 -0.005
H 2.074 -0.035 2.604
C -1.111 -0.739 -2.884
C 0.083 3.678 0.539
H -1.104 -2.577 1.220
N 0.336 2.144 -1.267
H -0.065 2.962 -3.117
C -0.023 3.166 -2.056
C 1.518 0.233 0.547
N 0.696 1.378 0.922
C 0.585 -2.214 3.327
C -0.329 4.417 -1.561
H 2.442 -1.391 1.547
H 3.165 0.051 -0.415
C 0.384 -1.340 2.173
C 0.391 2.394 0.037
H 0.137 3.873 1.604
C -0.308 -1.192 -0.233
H 0.911 1.721 1.845
N 0.973 -0.553 -0.535
H -0.618 5.227 -2.214
C -0.149 -2.117 0.965
C -2.599 -2.431 -1.256
SMILES: C#C[C@@H]1C[C@H](P(C)C)N[C@@](O)(Nc2cnccn2)C1